## Calculated acidities (gas phase, 298.15 K, ±2 kJ/mol)

### CN(CN)C(=O)CC#N

ion formed	atom	deprotonation enthalpy (kJ/mol)
CN(CN)C(=O)[CH-]C#N	C	1435.6
CN(C[NH-])C(=O)CC#N	N	1543.8

### COC(=O)CNC(=O)C(CCl)C1CC1

ion formed	atom	deprotonation enthalpy (kJ/mol)
COC(=O)C[N-]C(=O)C(CCl)C1CC1	N	1458.0
COC(=O)[CH-]NC(=O)C(CCl)C1CC1	C	1492.5